# Geometry and vibrations (computed, isolated molecules, Å, at the energy minimum)

## C[C@@H](C/N=N\c1ccc2ccccc2n1)c1ccc(N(C)C)cc1, C20H22N4

Harmonic vibrations (cm^-1): 8, 39, 45, 47, 55, 84, 102, 128, 141, 162, 180, 189, 198, 216, 248, 265, 279, 293, 330, 353, 382, 398, 414, 422, 432, 437, 476, 481, 494, 515, 528, 545, 554, 603, 627, 648, 668, 676, 680, 738, 746, 779, 784, 793, 804, 819, 831, 848, 882, 885, 914, 923, 950, 969, 970, 971, 973, 986, 988, 1000, 1026, 1036, 1046, 1083, 1112, 1122, 1131, 1136, 1158, 1158, 1162, 1162, 1192, 1199, 1218, 1230, 1236, 1251, 1268, 1281, 1292, 1329, 1334, 1353, 1362, 1373, 1377, 1380, 1411, 1417, 1445, 1457, 1462, 1484, 1496, 1496, 1498, 1504, 1508, 1515, 1517, 1536, 1543, 1563, 1598, 1611, 1613, 1642, 1664, 1665, 2981, 2987, 3023, 3043, 3067, 3084, 3091, 3116, 3129, 3131, 3140, 3148, 3157, 3171, 3178, 3187, 3189, 3200, 3210, 3217, 3219, 3221
Zero-point energy: 1007 kJ/mol
Entropy at 298.15 K (vibrations below 60 cm^-1 counted as 60): 627.5 J/(mol K)
Rotational constants (GHz): 0.286, 0.252, 0.159

46
C[C@@H](C/N=N\c1ccc2ccccc2n1)c1ccc(N(C)C)cc1 C20H22N4
C -2.0531 1.7356 3.6593
C -1.0675 0.7411 3.0592
C -1.6854 -0.6603 2.8986
N -2.9441 -0.5668 2.1352
N -3.0030 -0.8589 0.9284
C -1.8804 -1.3550 0.1761
C -1.5985 -0.6324 -1.0092
C -0.5755 -1.0643 -1.8000
C 0.1248 -2.2426 -1.4421
C 1.1963 -2.7616 -2.2048
C 1.8267 -3.9186 -1.8210
C 1.4071 -4.6037 -0.6598
C 0.3714 -4.1200 0.0996
C -0.2876 -2.9253 -0.2716
N -1.2890 -2.4641 0.5360
C -0.4423 1.1899 1.7565
C -0.9962 2.1595 0.9272
C -0.4112 2.5018 -0.2888
C 0.7525 1.8631 -0.7376
N 1.2844 2.1203 -2.0008
C 2.6556 1.7138 -2.2352
C 0.8987 3.3642 -2.6374
C 1.3390 0.9165 0.1200
C 0.7447 0.5926 1.3278
H -2.9257 1.8712 3.0237
H -2.4079 1.3739 4.6238
H -1.5766 2.7039 3.8084
H -0.2486 0.6046 3.7715
H -1.9840 -1.0314 3.8792
H -0.9670 -1.3453 2.4602
H -2.1774 0.2495 -1.2371
H -0.2903 -0.5182 -2.6901
H 1.5058 -2.2338 -3.0979
H 2.6441 -4.3119 -2.4085
H 1.9073 -5.5170 -0.3699
H 0.0340 -4.6272 0.9922
H -1.9039 2.6689 1.2202
H -0.8864 3.2615 -0.8900
H 2.9307 1.9894 -3.2496
H 2.7549 0.6331 -2.1481
H 3.3627 2.1824 -1.5397
H 1.4087 3.4381 -3.5939
H 1.1521 4.2443 -2.0342
H -0.1714 3.3798 -2.8335
H 2.2523 0.4135 -0.1567
H 1.2194 -0.1542 1.9541

## C[C@@H](CNC(=O)C1NCCCCN1)[C@@]1(C(F)(F)F)NCOC[C@H]1N, C14H26F3N5O2

Harmonic vibrations (cm^-1): 20, 26, 31, 45, 68, 92, 99, 112, 118, 130, 168, 181, 200, 213, 238, 257, 272, 281, 295, 304, 320, 334, 339, 340, 363, 371, 378, 428, 443, 455, 466, 480, 487, 534, 538, 563, 579, 586, 612, 623, 668, 672, 681, 754, 760, 772, 803, 819, 827, 868, 878, 889, 893, 913, 922, 930, 946, 980, 992, 993, 1007, 1039, 1053, 1077, 1080, 1094, 1109, 1117, 1130, 1141, 1146, 1159, 1171, 1176, 1180, 1196, 1206, 1213, 1230, 1241, 1244, 1262, 1262, 1273, 1289, 1295, 1316, 1320, 1333, 1348, 1356, 1363, 1365, 1383, 1386, 1390, 1396, 1399, 1410, 1420, 1422, 1423, 1430, 1481, 1487, 1490, 1492, 1492, 1498, 1509, 1509, 1511, 1519, 1528, 1542, 1576, 1681, 1727, 2926, 2954, 2985, 3030, 3037, 3038, 3052, 3062, 3069, 3071, 3078, 3082, 3086, 3089, 3092, 3112, 3118, 3135, 3140, 3145, 3475, 3491, 3523, 3562, 3590, 3601
Zero-point energy: 1129 kJ/mol
Entropy at 298.15 K (vibrations below 60 cm^-1 counted as 60): 658.8 J/(mol K)
Rotational constants (GHz): 0.557, 0.102, 0.094

50
C[C@@H](CNC(=O)C1NCCCCN1)[C@@]1(C(F)(F)F)NCOC[C@H]1N C14H26F3N5O2
C -1.7746 0.1485 -2.1175
C -1.2406 1.0090 -0.9721
C 0.2946 1.0196 -1.0121
N 0.8440 -0.2935 -0.7369
C 0.9833 -0.7555 0.5142
O 0.6587 -0.1243 1.5139
C 1.5501 -2.1720 0.6230
N 2.3224 -2.5058 -0.5571
C 2.8151 -3.8867 -0.5655
C 3.9185 -4.1765 0.4543
C 3.4700 -4.4697 1.8898
C 2.2830 -3.6460 2.3948
N 2.2646 -2.2828 1.8765
C -1.8933 2.4127 -0.8152
C -1.5406 3.3101 -2.0177
F -0.2171 3.4804 -2.1593
F -2.0659 4.5407 -1.9439
F -1.9929 2.7924 -3.1713
N -3.3313 2.2005 -0.7124
C -4.1419 3.3141 -0.2381
O -3.6999 3.7276 1.0224
C -2.3730 4.2248 0.9190
C -1.4190 3.0988 0.5222
N -1.3291 2.2228 1.6693
H -1.4676 0.5173 -3.0937
H -2.8595 0.0669 -2.1015
H -1.3866 -0.8630 -2.0023
H -1.5246 0.5127 -0.0450
H 0.6565 1.3234 -1.9910
H 0.7017 1.7099 -0.2750
H 1.1544 -0.9082 -1.4719
H 0.6783 -2.8478 0.6102
H 3.1327 -1.8933 -0.5723
H 1.9590 -4.5503 -0.4215
H 3.1993 -4.0812 -1.5670
H 4.5923 -3.3173 0.4576
H 4.5076 -5.0252 0.1005
H 3.2062 -5.5260 1.9807
H 4.3257 -4.3066 2.5463
H 2.3232 -3.6005 3.4825
H 1.3474 -4.1621 2.1366
H 1.8268 -1.6461 2.5314
H -3.7146 1.8195 -1.5656
H -4.1399 4.1747 -0.9187
H -5.1602 2.9510 -0.1227
H -2.0922 4.5678 1.9098
H -2.3458 5.0613 0.2201
H -0.4344 3.5369 0.3489
H -2.2317 1.8103 1.8640
H -0.6390 1.4871 1.5794

## C[C@@](CNC(=O)CCCO)(OB(O)c1nnon1)C(=O)O, C9H15BN4O7

Harmonic vibrations (cm^-1): 13, 24, 32, 43, 50, 68, 71, 77, 92, 138, 150, 180, 193, 203, 206, 236, 256, 264, 284, 307, 327, 334, 363, 379, 410, 436, 504, 514, 569, 577, 602, 614, 618, 628, 672, 701, 715, 756, 762, 768, 791, 804, 844, 863, 880, 923, 950, 956, 968, 1027, 1039, 1045, 1056, 1097, 1105, 1112, 1135, 1165, 1169, 1180, 1199, 1227, 1246, 1256, 1270, 1310, 1319, 1322, 1332, 1372, 1391, 1402, 1408, 1423, 1456, 1457, 1476, 1487, 1489, 1500, 1502, 1509, 1532, 1555, 1589, 1709, 1796, 3018, 3044, 3053, 3068, 3069, 3080, 3106, 3124, 3141, 3144, 3152, 3419, 3568, 3768, 3852
Zero-point energy: 726 kJ/mol
Entropy at 298.15 K (vibrations below 60 cm^-1 counted as 60): 638.7 J/(mol K)
Rotational constants (GHz): 0.489, 0.176, 0.145

36
C[C@@](CNC(=O)CCCO)(OB(O)c1nnon1)C(=O)O C9H15BN4O7
C 1.5059 2.6054 0.9233
C 1.2251 1.1812 0.4553
C -0.1273 0.7249 0.9931
N -0.4930 -0.6109 0.5953
C -1.5925 -0.8665 -0.1410
O -2.2715 0.0261 -0.6516
C -1.9498 -2.3245 -0.2809
C -2.7883 -2.8379 0.8951
C -2.1167 -2.6636 2.2431
O -0.7814 -3.1561 2.1397
O 1.3636 1.1181 -0.9484
B 0.5598 1.6263 -1.9306
O -0.7646 1.7930 -1.9599
C 1.3489 2.0696 -3.2248
N 0.7603 2.3993 -4.4452
N 1.6650 2.7145 -5.2441
O 2.8953 2.6038 -4.5650
N 2.6440 2.1966 -3.3048
C 2.3032 0.2534 1.0206
O 2.1043 -0.5570 1.8928
O 3.5002 0.4676 0.4745
H 1.5113 2.6628 2.0112
H 2.4692 2.9323 0.5411
H 0.7274 3.2661 0.5425
H -0.9019 1.4078 0.6549
H -0.0791 0.7796 2.0807
H -0.0464 -1.3888 1.0597
H -1.0395 -2.9170 -0.3557
H -2.5133 -2.4306 -1.2041
H -2.9870 -3.8966 0.7288
H -3.7494 -2.3225 0.9194
H -2.1053 -1.6078 2.5289
H -2.6711 -3.2148 3.0046
H -0.3834 -3.1575 3.0118
H -1.3353 1.2713 -1.3576
H 4.1134 -0.1472 0.8976

## C[C@@](CNC(=O)N[C@@H]1CCCNC1)(c1cnsc1)[N+](=O)[O-], C12H19N5O3S

Harmonic vibrations (cm^-1): 17, 22, 25, 35, 54, 72, 80, 90, 113, 131, 182, 218, 221, 237, 245, 272, 285, 328, 331, 349, 371, 382, 393, 427, 442, 466, 488, 504, 508, 533, 592, 621, 647, 672, 718, 731, 773, 777, 788, 809, 811, 820, 865, 875, 885, 892, 905, 918, 936, 956, 975, 980, 996, 1039, 1056, 1099, 1113, 1128, 1147, 1154, 1179, 1190, 1196, 1219, 1226, 1243, 1246, 1270, 1303, 1320, 1334, 1346, 1348, 1372, 1378, 1382, 1387, 1394, 1401, 1409, 1412, 1427, 1476, 1482, 1489, 1489, 1491, 1501, 1504, 1506, 1515, 1561, 1568, 1606, 1751, 2999, 3007, 3022, 3027, 3063, 3072, 3077, 3078, 3089, 3093, 3095, 3136, 3145, 3167, 3214, 3248, 3514, 3602, 3644
Zero-point energy: 860 kJ/mol
Entropy at 298.15 K (vibrations below 60 cm^-1 counted as 60): 622.9 J/(mol K)
Rotational constants (GHz): 0.767, 0.102, 0.099

40
C[C@@](CNC(=O)N[C@@H]1CCCNC1)(c1cnsc1)[N+](=O)[O-] C12H19N5O3S
C 1.9546 -1.8837 0.5940
C 0.9906 -2.3526 1.6730
C -0.4495 -1.9655 1.3484
N -0.6170 -0.5438 1.1915
C -0.8881 -0.0135 -0.0492
O -0.8445 -0.6796 -1.0700
N -1.2147 1.3182 -0.0346
C -1.2771 2.0542 -1.2868
C 0.1029 2.4013 -1.8365
C -0.0264 3.2458 -3.0999
C -0.8888 4.4739 -2.8272
N -2.1997 4.1566 -2.2681
C -2.1011 3.3223 -1.0802
C 1.1294 -3.8286 1.9400
C 2.3478 -4.4711 2.3022
N 2.2980 -5.7749 2.4773
S 0.7639 -6.2960 2.2027
C 0.1292 -4.7645 1.8491
N 1.3770 -1.6496 2.9880
O 0.4766 -1.2598 3.7170
O 2.5648 -1.5472 3.2368
H 1.8881 -0.8051 0.4693
H 2.9763 -2.1515 0.8426
H 1.6717 -2.3590 -0.3431
H -1.1151 -2.3340 2.1254
H -0.7070 -2.4321 0.3987
H -0.8712 -0.0227 2.0115
H -0.9309 1.8450 0.7755
H -1.7891 1.4064 -1.9996
H 0.6587 1.4829 -2.0263
H 0.6475 2.9690 -1.0735
H 0.9585 3.5480 -3.4602
H -0.4892 2.6494 -3.8914
H -1.0373 5.0560 -3.7360
H -0.3775 5.1223 -2.1096
H -2.7564 3.6791 -2.9663
H -3.1029 3.0635 -0.7387
H -1.6331 3.9237 -0.2918
H 3.2877 -3.9611 2.4552
H -0.9068 -4.6216 1.5907

## C[C@@H](CNC1CCCC1)C1CCCCC1, C14H27N

Harmonic vibrations (cm^-1): 24, 33, 40, 54, 95, 108, 144, 196, 207, 212, 223, 238, 269, 304, 355, 410, 435, 447, 456, 471, 505, 573, 610, 653, 766, 786, 792, 799, 826, 856, 872, 896, 905, 906, 914, 933, 938, 962, 973, 980, 997, 1027, 1050, 1056, 1059, 1075, 1091, 1092, 1116, 1130, 1143, 1164, 1173, 1183, 1211, 1218, 1225, 1234, 1268, 1278, 1279, 1293, 1300, 1305, 1313, 1327, 1328, 1330, 1344, 1348, 1354, 1369, 1374, 1384, 1387, 1389, 1398, 1403, 1411, 1424, 1486, 1488, 1490, 1492, 1495, 1496, 1497, 1499, 1503, 1510, 1516, 1518, 1525, 2973, 2981, 2988, 3002, 3013, 3014, 3017, 3018, 3019, 3021, 3031, 3034, 3041, 3048, 3062, 3064, 3071, 3071, 3073, 3079, 3092, 3097, 3101, 3106, 3118, 3126, 3483
Zero-point energy: 1036 kJ/mol
Entropy at 298.15 K (vibrations below 60 cm^-1 counted as 60): 530.2 J/(mol K)
Rotational constants (GHz): 1.188, 0.234, 0.216

42
C[C@@H](CNC1CCCC1)C1CCCCC1 C14H27N
C -2.6807 0.7562 -0.4360
C -1.4289 -0.0765 -0.6878
C -0.2240 0.5430 0.0167
N 0.1637 1.7882 -0.6331
C 1.2387 2.4945 0.0376
C 2.5821 1.7733 0.2063
C 3.5246 2.9063 0.6051
C 3.0497 4.1236 -0.2206
C 1.6321 3.7678 -0.7120
C -1.6394 -1.5546 -0.3255
C -1.6679 -1.8197 1.1807
C -1.9665 -3.2861 1.4793
C -0.9557 -4.2030 0.7996
C -0.9047 -3.9406 -0.7012
C -0.6135 -2.4717 -0.9922
H -3.5153 0.3995 -1.0405
H -2.9780 0.7011 0.6125
H -2.4947 1.8008 -0.6778
H -1.2174 -0.0453 -1.7643
H 0.6017 -0.1795 0.0609
H -0.4888 0.7822 1.0509
H 0.4483 1.5887 -1.5866
H 0.8734 2.7628 1.0355
H 2.5551 0.9641 0.9351
H 2.8758 1.3494 -0.7599
H 4.5731 2.6681 0.4348
H 3.4103 3.1104 1.6708
H 3.0503 5.0305 0.3814
H 3.7155 4.3034 -1.0632
H 0.9091 4.5670 -0.5630
H 1.6453 3.5423 -1.7814
H -2.6228 -1.8382 -0.7227
H -0.6943 -1.5637 1.6107
H -2.4080 -1.1818 1.6673
H -2.9704 -3.5276 1.1170
H -1.9687 -3.4578 2.5570
H -1.2001 -5.2485 0.9946
H 0.0351 -4.0236 1.2285
H -1.8694 -4.2064 -1.1442
H -0.1536 -4.5760 -1.1735
H -0.6104 -2.2938 -2.0703
H 0.3892 -2.2288 -0.6267

## C[C@@H](CN[C@H]1CSCS[C@@H]1C(=O)OC1CCCCCC1)C1CCC1, C19H33NO2S2

Harmonic vibrations (cm^-1): 8, 19, 19, 32, 45, 65, 72, 78, 91, 110, 129, 132, 138, 150, 158, 199, 213, 227, 229, 242, 255, 283, 289, 300, 316, 341, 344, 381, 390, 405, 427, 444, 448, 481, 512, 531, 543, 619, 637, 679, 691, 719, 741, 761, 768, 772, 785, 788, 793, 817, 829, 852, 864, 888, 900, 905, 911, 928, 938, 939, 954, 961, 965, 971, 976, 1008, 1022, 1030, 1041, 1044, 1056, 1067, 1087, 1099, 1109, 1137, 1149, 1156, 1158, 1177, 1186, 1196, 1204, 1209, 1211, 1216, 1223, 1228, 1240, 1256, 1257, 1263, 1273, 1274, 1275, 1286, 1290, 1293, 1301, 1310, 1310, 1318, 1344, 1346, 1358, 1359, 1368, 1372, 1391, 1395, 1397, 1406, 1406, 1411, 1417, 1420, 1439, 1470, 1481, 1489, 1490, 1493, 1494, 1497, 1500, 1509, 1510, 1512, 1512, 1516, 1517, 1769, 2962, 2985, 3017, 3020, 3024, 3027, 3027, 3031, 3032, 3035, 3036, 3037, 3046, 3046, 3050, 3063, 3066, 3068, 3075, 3076, 3081, 3084, 3086, 3088, 3094, 3098, 3108, 3111, 3112, 3129, 3130, 3140, 3488
Zero-point energy: 1324 kJ/mol
Entropy at 298.15 K (vibrations below 60 cm^-1 counted as 60): 712.6 J/(mol K)
Rotational constants (GHz): 0.508, 0.076, 0.075

57
C[C@@H](CN[C@H]1CSCS[C@@H]1C(=O)OC1CCCCCC1)C1CCC1 C19H33NO2S2
C 2.9576 4.2398 0.9007
C 1.4554 4.3016 0.6613
C 0.7870 2.9560 0.9135
N 1.2366 1.9573 -0.0466
C 0.7396 0.6225 0.2137
C -0.7907 0.4864 0.2862
S -1.6413 1.1234 -1.1735
C -0.9457 -0.0098 -2.3901
S 0.8526 0.0324 -2.5272
C 1.3411 -0.3398 -0.8255
C 1.1409 -1.7704 -0.3484
O 1.6723 -2.1763 0.6561
O 0.3126 -2.4898 -1.1071
C 0.0275 -3.8415 -0.6554
C -0.3084 -4.6349 -1.9046
C -0.3408 -6.1398 -1.6296
C -1.6879 -6.6942 -1.1617
C -2.4645 -5.8109 -0.1820
C -1.6144 -5.1012 0.8733
C -1.0620 -3.7580 0.3985
C 0.8090 5.3718 1.5179
C -0.6708 5.7481 1.2669
C -0.2970 7.2209 1.5411
C 1.1757 6.8517 1.2595
H 3.4292 5.1947 0.6680
H 3.1610 4.0123 1.9496
H 3.4171 3.4650 0.2910
H 1.2751 4.5676 -0.3886
H 1.0515 2.6052 1.9168
H -0.3027 3.0974 0.8952
H 0.9390 2.2339 -0.9770
H 1.1357 0.3038 1.1824
H -1.1788 1.0653 1.1226
H -1.0797 -0.5542 0.4498
H -1.2761 -1.0256 -2.1879
H -1.3233 0.3045 -3.3612
H 2.4174 -0.1655 -0.8175
H 0.9416 -4.2370 -0.2103
H 0.4654 -4.4125 -2.6398
H -1.2555 -4.2893 -2.3272
H 0.4281 -6.3669 -0.8868
H -0.0461 -6.6763 -2.5318
H -2.3215 -6.8783 -2.0318
H -1.5118 -7.6692 -0.7028
H -3.0215 -5.0505 -0.7354
H -3.2156 -6.4309 0.3092
H -0.8015 -5.7499 1.2118
H -2.2309 -4.9052 1.7512
H -0.6579 -3.2043 1.2474
H -1.8863 -3.1689 -0.0159
H 0.9577 5.1350 2.5765
H -1.4340 5.2889 1.8921
H -0.9300 5.5932 0.2182
H -0.7575 7.9865 0.9210
H -0.4455 7.4766 2.5890
H 1.4264 7.0018 0.2080
H 1.9466 7.3074 1.8772